# Computed conformers of C=CC/N=C(/CCC#N)OC (gas phase, atoms numbered as in the SMILES, hydrogens last, from a machine-learned potential, ±0.1 kcal/mol)

conformer	shape	ΔE (kcal/mol)
1	C1-C2-C3-N4 0°; C2-C3-N4-C5 -180°; N4-C5-C6-C7 0°; C5-C6-C7-C8 180°; N4-C5-O10-C11 180°	0.00
2	C1-C2-C3-N4 128°; C2-C3-N4-C5 -177°; N4-C5-C6-C7 -1°; C5-C6-C7-C8 180°; N4-C5-O10-C11 -180°	0.41
3	C1-C2-C3-N4 -6°; C2-C3-N4-C5 90°; N4-C5-C6-C7 0°; C5-C6-C7-C8 -180°; N4-C5-O10-C11 179°	0.44
4	C1-C2-C3-N4 121°; C2-C3-N4-C5 -90°; N4-C5-C6-C7 0°; C5-C6-C7-C8 179°; N4-C5-O10-C11 -178°	0.54
5	C1-C2-C3-N4 0°; C2-C3-N4-C5 95°; N4-C5-C6-C7 10°; C5-C6-C7-C8 71°; N4-C5-O10-C11 -173°	0.86